# Reaction thermochemistry (calculated, gas phase, 298.15 K, machine-learned potential, ±0.03 eV)

| reaction | heat of reaction (eV) |
| --- | --- |
| FC(F)(F)c1ccc2nc(Cl)[nH]c2c1 + O[N+](=O)[O-] (nitric acid) -> O=[N+]([O-])c1cc(C(F)(F)F)cc2[nH]c(Cl)nc12 + O (water) | -1.005 |
| CC(C)c1ccc(N(C)C)cn1 + O[N+](=O)[O-] (nitric acid) -> CC(C)c1cc([N+](=O)[O-])c(N(C)C)cn1 + O (water) | -1.026 |
| C[Si](C)(C)c1cc2ccnnc2cc1N + ClCl (chlorine) -> C[Si](C)(C)c1cc2cc(Cl)nnc2cc1N + Cl (hydrogen chloride) | -1.258 |
| CC(CC(N)=O)CC1CC1 + [H][H] (hydrogen) -> CCCCC(C)CC(N)=O | -1.539 |
| N#Cc1c(S)cccc1[N+](=O)[O-] + O (water) -> NC(=O)c1c(S)cccc1[N+](=O)[O-] | -0.791 |
| N#Cc1ccc(C=CC=CN)cc1 + ClCl (chlorine) -> N#Cc1ccc(C=CC=CN)cc1Cl + Cl (hydrogen chloride) | -1.192 |
| NCc1coc(C(F)(F)F)n1 + ClCl (chlorine) -> NC(Cl)c1coc(C(F)(F)F)n1 + Cl (hydrogen chloride) | -1.414 |
| NCOC(=O)C(O)Cl -> NCOC(=O)C(=O)Cl + [H][H] (hydrogen) | 0.863 |
| CN(C)c1ccc2cc(C(C)(C)C)oc2c1 + ClCl (chlorine) -> CN(C)c1ccc2cc(C(C)(C)C)oc2c1Cl + Cl (hydrogen chloride) | -1.149 |
| C#CCCC(=O)OC(C=C)C(=O)OC + Cl (hydrogen chloride) -> C#CCCC(=O)OC(CCCl)C(=O)OC | -0.698 |
| OB(O)C1NC1c1ccncc1 + O[N+](=O)[O-] (nitric acid) -> O=[N+]([O-])c1cnccc1C1NC1B(O)O + O (water) | -1.152 |
| CS(=O)(=O)CNC(=O)CC#N + ClCl (chlorine) -> N#CCC(=O)NCS(=O)(=O)CCl + Cl (hydrogen chloride) | -0.967 |